## Calculated heats of reaction (gas phase, 298.15 K, from a machine-learned potential, ±0.6 kcal/mol)

| reaction | reaction enthalpy (kcal/mol) | Gibbs energy of reaction (kcal/mol) |
| --- | --- | --- |
| C#Cc1nc[nH]n1 + ClCl → C#Cc1n[nH]c(Cl)n1 + Cl | -25.9 | -25.5 |
| C#Cc1nc[nH]n1 + [H][H] → C=Cc1nc[nH]n1 | -46.0 | -37.0 |
| C#Cc1nc[nH]n1 + O[N+](=O)[O-] → C#Cc1n[nH]c([N+](=O)[O-])n1 + O | -21.2 | -20.0 |
| Cn1nnc2c1OC2 + ClCl → ClCn1nnc2c1OC2 + Cl | -25.9 | -24.9 |
| Cn1nnc2c1OC2 + ClCl → Cn1nnc2c1OC2Cl + Cl | -28.4 | -27.7 |
| CCCC=CC(C)=O + CN → CCCC=CC(C)=NC + O | -0.4 | 0.5 |
| CCCC=CC(C)=O + ClCl → CC(=O)C=CCC(C)Cl + Cl | -31.6 | -30.7 |
| CCCC=CC(C)=O + Cl → CCCC(Cl)CC(C)=O | -14.1 | -3.4 |
| CCCC=CC(C)=O + O → CCCC=CC(C)(O)O | -2.5 | 9.3 |